Conformers, computed (gas phase, atoms numbered as in the SMILES, hydrogens last, ±0.1 kcal/mol)

CO[C@@H](Cl)CO[C@@]1(OC)N[C@@H](C(C)C)[C@H](C)[C@H]1F

conformer: shape | relative energy (kcal/mol)
1: C1-O2-C3-Cl4 68°; O2-C3-C5-O6 171°; C3-C5-O6-C7 -176°; C5-O6-C7-O8 62°; O6-C7-O8-C9 64° | 0.00
2: C1-O2-C3-Cl4 69°; O2-C3-C5-O6 172°; C3-C5-O6-C7 -171°; C5-O6-C7-O8 62°; O6-C7-O8-C9 65° | 0.69
3: C1-O2-C3-Cl4 -69°; O2-C3-C5-O6 165°; C3-C5-O6-C7 173°; C5-O6-C7-O8 -63°; O6-C7-O8-C9 -58° | 1.43
4: C1-O2-C3-Cl4 70°; O2-C3-C5-O6 179°; C3-C5-O6-C7 -122°; C5-O6-C7-O8 -166°; O6-C7-O8-C9 -45° | 2.20
5: C1-O2-C3-Cl4 -72°; O2-C3-C5-O6 46°; C3-C5-O6-C7 95°; C5-O6-C7-O8 -162°; O6-C7-O8-C9 -44° | 2.31

CO[C@@H](Cl)CO[C@@]1(OC)N[C@H](C(C)C)[C@@H](C)[C@H]1F

1: C1-O2-C3-Cl4 75°; O2-C3-C5-O6 64°; C3-C5-O6-C7 100°; C5-O6-C7-O8 53°; O6-C7-O8-C9 61° | 0.00
2: C1-O2-C3-Cl4 73°; O2-C3-C5-O6 60°; C3-C5-O6-C7 119°; C5-O6-C7-O8 44°; O6-C7-O8-C9 67° | 2.32
3: C1-O2-C3-Cl4 72°; O2-C3-C5-O6 70°; C3-C5-O6-C7 -151°; C5-O6-C7-O8 46°; O6-C7-O8-C9 66° | 2.91
4: C1-O2-C3-Cl4 69°; O2-C3-C5-O6 170°; C3-C5-O6-C7 172°; C5-O6-C7-O8 -65°; O6-C7-O8-C9 -58° | 3.81
5: C1-O2-C3-Cl4 -73°; O2-C3-C5-O6 50°; C3-C5-O6-C7 88°; C5-O6-C7-O8 -67°; O6-C7-O8-C9 -66° | 4.16